Isomers (computed, isolated molecules, 298.15 K)

C15H24BrN3O3S (±1.4 kJ/mol):

{"isomer": "CN(C)c1c(CS[C@@H]2CCOCCO2)[nH]c2c1O[C@H](N)C[C@H]2Br", "delta_h_relative_to_the_lowest_isomer_listed_kj_per_mol": 18}
{"isomer": "CN(C)c1c(CS[C@@H]2CCOCCO2)[nH]c2c1O[C@@H](N)C[C@H]2Br", "delta_h_relative_to_the_lowest_isomer_listed_kj_per_mol": 14}
{"isomer": "CN(C)c1c(CS[C@@H]2CCOCCO2)[nH]c2c1O[C@@H](N)C[C@@H]2Br", "delta_h_relative_to_the_lowest_isomer_listed_kj_per_mol": 7}
{"isomer": "CN(C)c1c(CS[C@@H]2CCOCCO2)[nH]c2c1O[C@H](N)C[C@@H]2Br", "delta_h_relative_to_the_lowest_isomer_listed_kj_per_mol": 0}

C3H6ClN (±0.6 kJ/mol):

{"isomer": "C/N=C\\CCl", "delta_h_relative_to_the_lowest_isomer_listed_kj_per_mol": 20}
{"isomer": "C/N=C/CCl", "delta_h_relative_to_the_lowest_isomer_listed_kj_per_mol": 0}